## Computed geometry (gas phase, Å, at the energy minimum)

12
C4H6O2
C -0.5008 0.8387 -0.4871
H -1.6710 -0.7523 0.3400
O 0.7261 1.0760 -1.1090
H -0.8810 -1.1437 -1.1909
O -0.5898 1.4854 0.7558
H 2.1610 -2.1338 1.5538
H 1.3991 0.6115 -0.5972
H -1.2512 1.2239 -1.1790
C -0.7506 -0.6441 -0.2317
H -0.3405 2.4019 0.6163
C 0.3669 -1.2519 0.4859
C 1.3316 -1.7116 1.0432
SMILES: C#CCC(O)O